Computed electron affinities of radicals (gas phase, 298.15 K, ±0.5 kcal/mol)

radical,anion,electron affinity (kcal/mol)
[NH]CC=C=COc1ccccc1,[NH-]CC=C=COc1ccccc1,29.6
CS(=O)(=O)CC=NC[NH],CS(=O)(=O)CC=NC[NH-],41.0
CC(=O)N[CH]C(=O)N(C)CC#N,CC(=O)N[CH-]C(=O)N(C)CC#N,45.7
CC(=O)NCC(=O)N(C)[CH]C#N,CC(=O)NCC(=O)N(C)[CH-]C#N,49.0
[CH2]C(=O)NCC(=O)N(C)CC#N,[CH2-]C(=O)NCC(=O)N(C)CC#N,50.0
[CH2]C(=O)Nc1cncc(O)c1,[CH2-]C(=O)Nc1cncc(O)c1,50.7
[CH2]S(=O)(=O)CC=NCN,[CH2-]S(=O)(=O)CC=NCN,58.0
CS(=O)(=O)[CH]C=NCN,CS(=O)(=O)[CH-]C=NCN,65.3
CC(=O)Nc1cncc([O])c1,CC(=O)Nc1cncc([O-])c1,65.6
C=CC=C(C(=O)[CH]C#N)c1ccc(OC)cc1,C=CC=C(C(=O)[CH-]C#N)c1ccc(OC)cc1,69.2
CC(=O)[N]c1cncc(O)c1,CC(=O)[N-]c1cncc(O)c1,69.3
CC(=O)[N]CC(=O)N(C)CC#N,CC(=O)[N-]CC(=O)N(C)CC#N,78.8